**Geometry and vibrations (calculated, isolated molecules, Å, at the energy minimum)**

**CC(=O)N/C=C(\O)COc1ccccc1, C11H13NO3**

28
C11H13NO3
C 1.18 0.29 4.53
C 0.60 -0.52 3.41
O -0.17 -1.46 3.63
N 0.97 -0.15 2.16
C 0.61 -0.74 0.93
C -0.53 -1.38 0.64
O -1.57 -1.62 1.45
C -0.78 -1.94 -0.74
O 0.09 -1.45 -1.73
C -0.15 -0.19 -2.21
C -1.16 0.65 -1.76
C -1.31 1.90 -2.35
C -0.46 2.33 -3.37
C 0.55 1.48 -3.80
C 0.71 0.22 -3.23
H 1.96 0.98 4.21
H 0.38 0.85 5.00
H 1.59 -0.40 5.27
H 1.62 0.61 2.10
H 1.34 -0.63 0.15
H -1.23 -1.62 2.37
H -0.63 -3.02 -0.72
H -1.83 -1.75 -1.00
H -1.81 0.36 -0.96
H -2.10 2.55 -2.00
H -0.59 3.30 -3.82
H 1.22 1.79 -4.59
H 1.49 -0.45 -3.56

Harmonic vibrations (cm^-1): 28, 40, 51, 70, 75, 111, 156, 220, 255, 266, 312, 332, 375, 420, 431, 517, 527, 544, 570, 574, 609, 631, 635, 703, 764, 767, 783, 801, 835, 848, 860, 902, 978, 987, 996, 1014, 1030, 1040, 1049, 1062, 1098, 1110, 1152, 1170, 1197, 1224, 1256, 1296, 1309, 1335, 1360, 1373, 1411, 1417, 1474, 1480, 1490, 1498, 1507, 1533, 1581, 1638, 1651, 1709, 1755, 3045, 3060, 3106, 3142, 3154, 3183, 3190, 3203, 3210, 3217, 3229, 3322, 3647
Zero-point energy: 142.8 kcal/mol
Entropy at 298.15 K (vibrations below 60 cm^-1 counted as 60): 500.6 J/(mol K)
Rotational constants (GHz): 1.214, 0.291, 0.268

**C[S@](=O)[C@](N)(O)CN, C3H10N2O2S**

18
C3H10N2O2S
C -1.01 -0.06 -1.90
S -1.11 -0.99 -0.38
O -2.48 -0.72 0.17
C -0.12 0.17 0.70
N 0.10 -0.61 1.90
O -0.90 1.31 0.87
C 1.21 0.56 0.10
N 1.88 -0.64 -0.39
H -1.75 -0.49 -2.57
H -0.01 -0.19 -2.32
H -1.24 0.98 -1.70
H 0.44 0.02 2.62
H -0.78 -0.99 2.23
H -1.82 0.98 0.92
H 1.77 1.11 0.87
H 1.04 1.25 -0.73
H 2.00 -1.29 0.37
H 2.79 -0.42 -0.76

Harmonic vibrations (cm^-1): 93, 136, 195, 230, 246, 289, 292, 303, 340, 369, 387, 445, 478, 567, 614, 643, 714, 866, 875, 927, 956, 970, 1020, 1057, 1093, 1114, 1171, 1229, 1272, 1310, 1322, 1419, 1468, 1469, 1474, 1525, 1649, 1666, 2986, 3051, 3108, 3160, 3168, 3479, 3508, 3560, 3562, 3599
Zero-point energy: 93.5 kcal/mol
Entropy at 298.15 K (vibrations below 60 cm^-1 counted as 60): 391.3 J/(mol K)
Rotational constants (GHz): 2.263, 1.610, 1.309